## Bonds broken and formed, computed (isolated molecules, 298.15 K, bond dissociation enthalpies in kJ/mol, ±3 kJ/mol)

O=C(Cc1ccc(F)cc1)Oc1ccccc1 + hydrogen sulfide, S -> thiophenol, Sc1ccccc1 + O=C(O)Cc1ccc(F)cc1: ΔH -22.7 kJ/mol
  broken: C-O in O=C(Cc1ccc(F)cc1)Oc1ccccc1 420.4, S-H in hydrogen sulfide, S 380.5
  formed: C-S in thiophenol, Sc1ccccc1 366.4, O-H in O=C(O)Cc1ccc(F)cc1 457.2